Calculated tautomeric equilibria (isolated molecules, 298.15 K, ±0.2 to 0.7 kcal/mol):

tautomer A: tautomer B, ΔH (A to B) (kcal/mol), ΔG (A to B) (kcal/mol)
C=CC(=N)CCl: C=CC(N)=CCl, -1.0, -0.9
C=CC(=N)COC(C)=O: C=CC(N)=COC(C)=O, -0.1, -0.1
C=CC(=N)COC(C)=O: C=CC(N)=COC(=C)O, 25.9, 26.5
C=CC(=N)COC(C)=O: C=CC(=N)COC(=C)O, 26.6, 27.9
C=CC(=N)Cc1ccc(C(F)(F)F)cc1: C=CC(N)=Cc1ccc(C(F)(F)F)cc1, -1.9, -1.7
C=CC(C)=N: C=CC(=C)N, 3.2, 3.4
C=CCC(C)=N: C=CC=C(C)N, -2.3, -1.9
C=CCC(C)=N: C=CCC(=C)N, 2.9, 3.5
C=CCCC(=N)Cc1ccccc1: C=CCCC(N)=Cc1ccccc1, 0.1, -0.3
C=CCCC(=N)Cc1ccccc1: C=CCC=C(N)Cc1ccccc1, 1.3, 1.0
CC#CC(=N)CC(F)F: CC#CC(N)=CC(F)F, 1.2, 1.2
CC#CC(C)=N: C=C(N)C#CC, 4.2, 4.4